Geometry (calculated, gas phase, Å, at the energy minimum)

**CN(C)[C@@]1(Cl)CCCN1, C6H13ClN2**

Rotational constants (GHz): 2.011, 1.146, 1.086

22
C6H13ClN2
H -2.570 1.603 -1.129
H -0.662 2.141 -2.405
C -0.053 1.884 -1.540
N -0.694 0.778 -0.836
H -1.896 1.924 0.481
H 0.936 -1.605 2.366
Cl 0.737 1.307 1.450
N 1.322 -0.400 -0.521
H -1.158 -0.725 1.658
H 1.030 -0.829 -1.391
C -0.507 -1.043 0.850
H 0.937 1.588 -1.870
C 0.703 -1.850 1.333
H 0.514 -2.920 1.276
H -2.529 0.314 0.071
H 2.667 -0.967 0.980
C 0.128 0.117 0.089
H -1.091 -1.610 0.122
H 0.042 2.763 -0.895
C -1.991 1.176 -0.314
H 2.274 -2.235 -0.176
C 1.860 -1.411 0.402

**CC(=O)OC(=O)c1nnsc1C#CC(=O)N[C@@H]1CS[C@H](F)C1, C12H10FN3O4S2**

Rotational constants (GHz): 0.412, 0.109, 0.094

32
C12H10FN3O4S2
H 4.823 -0.246 3.089
C 1.192 -1.476 -0.601
C 3.107 1.860 2.204
H 2.662 2.542 1.481
F 0.860 1.481 2.859
C 0.130 -1.783 -1.088
H 2.116 2.438 4.079
O 3.506 -1.596 -0.211
C -1.110 -2.134 -1.654
N 2.287 -0.012 0.871
H -5.927 0.119 -2.789
N -3.314 -2.033 -2.314
C -2.466 -0.068 -1.077
S -1.415 -3.594 -2.462
H -5.715 1.771 -2.217
H -5.516 1.399 -3.955
H 1.358 0.307 1.098
N -3.017 -3.193 -2.774
C 3.428 0.496 1.611
O -3.666 0.538 -1.386
C 2.159 1.623 3.363
O -3.056 0.698 -3.548
C 3.786 -0.397 2.798
S 2.701 0.114 4.176
H 4.026 2.302 2.588
H 4.269 0.538 0.921
H 3.629 -1.447 2.569
C -5.368 1.040 -2.943
C 2.441 -1.056 0.026
C -3.923 0.745 -2.726
C -2.284 -1.405 -1.683
O -1.705 0.430 -0.306

**CC(=O)N/C=C\[C@@H](C=O)C(F)F, C7H9F2NO2**

Rotational constants (GHz): 2.069, 0.418, 0.376

21
C7H9F2NO2
F -0.547 3.797 0.193
H -2.205 2.882 -0.414
H 0.801 2.272 1.771
H -0.137 -4.048 -0.105
H 0.189 -1.008 0.504
O 0.477 0.308 2.065
H -1.509 0.687 0.542
C 0.754 -3.452 0.087
C -0.752 1.457 0.375
H 1.622 -4.093 -0.039
O 1.193 -2.519 -2.074
C 0.818 -2.348 -0.934
C -0.032 1.211 -0.928
C 0.445 0.009 -1.280
C -1.450 2.794 0.366
H 0.918 -0.160 -2.235
F -2.048 3.004 1.567
C 0.247 1.359 1.510
N 0.381 -1.119 -0.481
H 0.122 2.044 -1.597
H 0.714 -3.078 1.107